## Conformers of O=C(NCS)c1cccc([N+](=O)[O-])c1 (calculated, isolated molecules, atoms numbered as in the SMILES, hydrogens last, ±0.4 kJ/mol)

| conformer | shape | relative energy (kJ/mol) |
| --- | --- | --- |
| 1 | O1-C2-N3-C4 7°; C2-N3-C4-S5 75°; N3-C4-S5-H18 -70°; O1-C2-C6-C7 -19°; C9-C10-N11-O12 -178° | 0.0 |
| 2 | O1-C2-N3-C4 2°; C2-N3-C4-S5 -163°; N3-C4-S5-H18 70°; O1-C2-C6-C7 -20°; C9-C10-N11-O12 179° | 7.7 |
| 3 | O1-C2-N3-C4 -3°; C2-N3-C4-S5 -148°; N3-C4-S5-H18 -82°; O1-C2-C6-C7 -20°; C9-C10-N11-O12 -179° | 10.7 |
| 4 | O1-C2-N3-C4 -4°; C2-N3-C4-S5 167°; N3-C4-S5-H18 -71°; O1-C2-C6-C7 -159°; C9-C10-N11-O12 0° | 11.0 |
| 5 | O1-C2-N3-C4 -3°; C2-N3-C4-S5 -145°; N3-C4-S5-H18 -85°; O1-C2-C6-C7 153°; C9-C10-N11-O12 -2° | 13.9 |